Computed deprotonation enthalpies (gas phase, 298.15 K, ±3 kJ/mol)

C#CC1(OC(=O)c2n[nH]c(C(C)C)n2)CC1(C#C)OC(F)(F)F

{"ion_formed": "C#CC1(OC(=O)c2n[n-]c(C(C)C)n2)CC1(C#C)OC(F)(F)F", "atom": "N", "deprotonation_enthalpy_kj_per_mol": 1377.9}
{"ion_formed": "[C-]#CC1(OC(F)(F)F)CC1(C#C)OC(=O)c1n[nH]c(C(C)C)n1", "atom": "C", "deprotonation_enthalpy_kj_per_mol": 1520.3}
{"ion_formed": "[C-]#CC1(OC(=O)c2n[nH]c(C(C)C)n2)CC1(C#C)OC(F)(F)F", "atom": "C", "deprotonation_enthalpy_kj_per_mol": 1536.6}

C#CC1(OC(F)(F)F)Cc2cc(C(=O)OC)nnc2C(C)O1

{"ion_formed": "[C-]#CC1(OC(F)(F)F)Cc2cc(C(=O)OC)nnc2C(C)O1", "atom": "C", "deprotonation_enthalpy_kj_per_mol": 1487.3}

C#CC1(OCC)CCN1CC

{"ion_formed": "[C-]#CC1(OCC)CCN1CC", "atom": "C", "deprotonation_enthalpy_kj_per_mol": 1545.5}

C#CC1(OCc2cnsc2)c2nncc(Cl)c2CC1C(F)F

{"ion_formed": "[C-]#CC1(OCc2cnsc2)c2nncc(Cl)c2CC1C(F)F", "atom": "C", "deprotonation_enthalpy_kj_per_mol": 1480.5}

C#CC1(Oc2ccc(O)c(C)c2)CCNCC1Br

{"ion_formed": "C#CC1(Oc2ccc([O-])c(C)c2)CCNCC1Br", "atom": "O", "deprotonation_enthalpy_kj_per_mol": 1441.4}
{"ion_formed": "[C-]#CC1(Oc2ccc(O)c(C)c2)CCNCC1Br", "atom": "C", "deprotonation_enthalpy_kj_per_mol": 1507.5}
{"ion_formed": "C#CC1(Oc2ccc(O)c(C)c2)CC[N-]CC1Br", "atom": "N", "deprotonation_enthalpy_kj_per_mol": 1573.0}